## Heats of reaction (calculated, isolated molecules, 298.15 K, ±0.02 to 0.04 eV)

reaction	ΔH (eV)
NCC(Cl)c1cccs1 + ClCl → NCC(Cl)c1sccc1Cl + Cl	-1.217
CC(=O)OC1CC(CO)C(=O)O1 + ClCl → O=C(CCl)OC1CC(CO)C(=O)O1 + Cl	-0.953
c1ccc(CC2CCN(C3CC3)C2)cc1 + ClCl → Clc1ccccc1CC1CCN(C2CC2)C1 + Cl	-1.293
C=CC(OC=Cc1ccccc1)N(C)C + Cl → C=CC(OC(Cl)Cc1ccccc1)N(C)C	-0.604
CC1(N)SC1(Cl)[N+](=O)[O-] + O → CC1(N)SC1(O)[N+](=O)[O-] + Cl	-0.230
CS(=O)CN + ClCl → NCS(=O)CCl + Cl	-1.079
CC(C)c1cccc(C(=O)NCS)c1 + ClCl → CC(C)c1ccc(Cl)c(C(=O)NCS)c1 + Cl	-1.166
C=CC(CCC(F)(F)F)CC1CC1 + [H][H] → C=CC(CCCC)CCC(F)(F)F	-1.582
CC(=O)OC=CB(O)O + C=CC=C → CC(=O)OC1CC=CCC1B(O)O	-1.638
NNC(=O)NC(N)=O + O → NC(=O)O + NNC(N)=O	0.128
CC(N)(Oc1cc(C(=O)O)c(O)nn1)S(N)(=O)=O + CO → COC(=O)c1cc(OC(C)(N)S(N)(=O)=O)nnc1O + O	-0.153
CC(=O)Nc1csc(C(=O)O)n1 + ClCl → O=C(CCl)Nc1csc(C(=O)O)n1 + Cl	-1.133